# Computed electron affinities of radicals (gas phase, 298.15 K, machine-learned potential, ±0.6 kcal/mol)

radical	anion	electron affinity (kcal/mol)
CC(C)(C)C1CCC2=C(C1)N=N[N]2	CC(C)(C)C1CCc2[n-]nnc2C1	72.0